## Geometry of CC(=O)CCNC(=O)CC(C)=O, C8H13NO3 (calculated, gas phase, Å, at the energy minimum)

Rotational constants (GHz): 1.294, 0.602, 0.497

25
C8H13NO3
O -2.067 -1.057 0.299
H -1.819 1.048 -3.256
O 2.549 0.106 1.219
H -2.353 -0.622 -3.575
H 0.239 -2.300 -1.659
H -0.890 -1.016 2.449
H 1.472 2.712 0.227
C 0.361 0.668 1.973
H -2.668 0.087 -2.000
H -0.394 1.166 1.361
O 0.408 0.111 -2.458
C -0.958 -1.397 -0.086
H 3.091 2.560 0.936
H 1.697 3.070 1.933
C 2.030 2.426 1.120
C 0.096 -0.827 2.032
C -0.705 -1.775 -1.536
C -0.646 -0.469 -2.317
C -1.954 0.062 -2.824
N 0.134 -1.420 0.710
H -1.535 -2.394 -1.867
H 0.290 1.113 2.970
C 1.736 0.984 1.421
H 0.845 -1.319 2.646
H 1.040 -1.517 0.283